**Calculated proton affinities (gas phase, 298.15 K, ±0.5 kcal/mol)**

**C#Cc1cc(C(C)=O)[nH]n1**

| ion formed | atom | proton affinity (kcal/mol) |
| --- | --- | --- |
| C#Cc1cc(C(C)=O)[nH][nH+]1 | N | 210.1 |

**CC(C)C1CC(Br)CCC1=O**

| ion formed | atom | proton affinity (kcal/mol) |
| --- | --- | --- |
| CC(C)C1CC(Br)CCC1=[OH+] | O | 201.8 |

**CC(=O)c1c[nH]c(CN)n1**

| ion formed | atom | proton affinity (kcal/mol) |
| --- | --- | --- |
| CC(=O)c1c[nH]c(CN)[nH+]1 | N | 230.6 |
| CC(=[OH+])c1c[nH]c(CN)n1 | O | 221.1 |
| CC(=O)c1c[nH]c(C[NH3+])n1 | N | 216.3 |